# Calculated enthalpies of homolysis (isolated molecules, 298.15 K, from a machine-learned potential, ±0.5 kcal/mol)

## CCC(=O)CNC(C)=O

| bond | radicals formed | enthalpy of homolysis (kcal/mol) |
| --- | --- | --- |
| N-H | CCC(=O)C[N]C(C)=O + [H] | 109.5 |
| C-H | [CH2]CC(=O)CNC(C)=O + [H] | 101.9 |
| C-H | [CH2]C(=O)NCC(=O)CC + [H] | 98.5 |
| C-N | CCC(=O)C[NH] + C[C]=O | 97.5 |
| C-N | [CH2]C(=O)CC + CC([NH])=O | 91.4 |
| C-H | C[CH]C(=O)CNC(C)=O + [H] | 91.0 |
| C-C | CCC(=O)CN[C]=O + [CH3] | 89.1 |
| C-C | [CH2]C + CC(=O)NC[C]=O | 86.6 |
| C-C | [CH3] + [CH2]C(=O)CNC(C)=O | 84.5 |
| C-H | CCC(=O)[CH]NC(C)=O + [H] | 81.8 |
| C-C | CC[C]=O + [CH2]NC(C)=O | 78.8 |

## CCC(=O)CO

| bond | radicals formed | enthalpy of homolysis (kcal/mol) |
| --- | --- | --- |
| O-H | CCC(=O)C[O] + [H] | 107.6 |
| C-H | [CH2]CC(=O)CO + [H] | 101.9 |
| C-H | C[CH]C(=O)CO + [H] | 91.1 |
| C-O | [CH2]C(=O)CC + [OH] | 90.3 |
| C-C | [CH2]C + O=[C]CO | 86.6 |
| C-C | [CH3] + [CH2]C(=O)CO | 84.5 |
| C-C | CC[C]=O + [CH2]O | 82.4 |
| C-H | CCC(=O)[CH]O + [H] | 81.3 |

## CCC(=O)CS(C)(=O)=O

| bond | radicals formed | enthalpy of homolysis (kcal/mol) |
| --- | --- | --- |
| C-H | [CH2]S(=O)(=O)CC(=O)CC + [H] | 104.6 |
| C-H | [CH2]CC(=O)CS(C)(=O)=O + [H] | 101.9 |
| C-H | CCC(=O)[CH]S(C)(=O)=O + [H] | 99.4 |
| C-H | C[CH]C(=O)CS(C)(=O)=O + [H] | 90.9 |
| C-C | [CH2]C + CS(=O)(=O)C[C]=O | 87.8 |
| C-C | CC[C]=O + [CH2]S(C)(=O)=O | 86.3 |
| C-C | [CH3] + [CH2]C(=O)CS(C)(=O)=O | 84.9 |
| C-S | CCC(=O)C[S](=O)=O + [CH3] | 74.3 |
| C-S | [CH2]C(=O)CC + C[S](=O)=O | 65.9 |

## CCC(=O)Cc1ccc([N+](=O)[O-])cc1

| bond | radicals formed | enthalpy of homolysis (kcal/mol) |
| --- | --- | --- |
| C-H | CCC(=O)Cc1c[c]c([N+](=O)[O-])cc1 + [H] | 115.5 |
| C-H | CCC(=O)Cc1[c]cc([N+](=O)[O-])cc1 + [H] | 113.6 |
| C-H | [CH2]CC(=O)Cc1ccc([N+](=O)[O-])cc1 + [H] | 101.8 |
| C-C | [CH2]C(=O)CC + O=[N+]([O-])c1cc[c]cc1 | 97.6 |
| C-H | C[CH]C(=O)Cc1ccc([N+](=O)[O-])cc1 + [H] | 91.1 |
| C-C | [CH3] + [CH2]C(=O)Cc1ccc([N+](=O)[O-])cc1 | 84.8 |
| C-C | [CH2]C + O=[C]Cc1ccc([N+](=O)[O-])cc1 | 84.5 |
| C-H | CCC(=O)[CH]c1ccc([N+](=O)[O-])cc1 + [H] | 84.1 |
| C-N | CCC(=O)Cc1cc[c]cc1 + O=[N+][O-] | 73.7 |
| C-C | CC[C]=O + [CH2]c1ccc([N+](=O)[O-])cc1 | 70.5 |

## CCCC(=O)Cc1ccccc1

| bond | radicals formed | enthalpy of homolysis (kcal/mol) |
| --- | --- | --- |
| C-H | CCCC(=O)Cc1[c]cccc1 + [H] | 113.2 |
| C-H | CCCC(=O)Cc1cc[c]cc1 + [H] | 113.0 |
| C-H | CCCC(=O)Cc1c[c]ccc1 + [H] | 112.7 |
| C-H | [CH2]CCC(=O)Cc1ccccc1 + [H] | 101.8 |
| C-H | C[CH]CC(=O)Cc1ccccc1 + [H] | 99.4 |
| C-C | [CH2]C(=O)CCC + [c]1ccccc1 | 97.4 |
| C-H | CC[CH]C(=O)Cc1ccccc1 + [H] | 92.1 |
| C-C | [CH3] + [CH2]CC(=O)Cc1ccccc1 | 89.9 |
| C-H | CCCC(=O)[CH]c1ccccc1 + [H] | 85.1 |
| C-C | [CH2]CC + O=[C]Cc1ccccc1 | 84.9 |
| C-C | [CH2]C + [CH2]C(=O)Cc1ccccc1 | 83.9 |
| C-C | CCC[C]=O + [CH2]c1ccccc1 | 71.8 |

## CCCC(=O)c1ccccc1

| bond | radicals formed | enthalpy of homolysis (kcal/mol) |
| --- | --- | --- |
| C-H | CCCC(=O)c1cc[c]cc1 + [H] | 112.8 |
| C-H | CCCC(=O)c1c[c]ccc1 + [H] | 112.7 |
| C-H | CCCC(=O)c1[c]cccc1 + [H] | 112.4 |
| C-H | [CH2]CCC(=O)c1ccccc1 + [H] | 101.4 |
| C-H | C[CH]CC(=O)c1ccccc1 + [H] | 98.8 |
| C-C | CCC[C]=O + [c]1ccccc1 | 97.7 |
| C-H | CC[CH]C(=O)c1ccccc1 + [H] | 92.0 |
| C-C | [CH3] + [CH2]CC(=O)c1ccccc1 | 89.6 |
| C-C | [CH2]CC + O=[C]c1ccccc1 | 84.2 |
| C-C | [CH2]C + [CH2]C(=O)c1ccccc1 | 83.7 |

## CN(C)C(=O)CC(C)(C)C

| bond | radicals formed | enthalpy of homolysis (kcal/mol) |
| --- | --- | --- |
| C-H | [CH2]C(C)(C)CC(=O)N(C)C + [H] | 102.4 |
| C-H | CN(C)C(=O)[CH]C(C)(C)C + [H] | 95.1 |
| C-H | [CH2]N(C)C(=O)CC(C)(C)C + [H] | 91.5 |
| C-N | C[N]C + CC(C)(C)C[C]=O | 88.7 |
| C-N | [CH3] + C[N]C(=O)CC(C)(C)C | 87.7 |
| C-C | C[C](C)CC(=O)N(C)C + [CH3] | 86.0 |
| C-C | CN(C)[C]=O + [CH2]C(C)(C)C | 84.3 |
| C-C | [CH2]C(=O)N(C)C + C[C](C)C | 82.8 |

## CN(C)C(=O)COC(F)(F)F

| bond | radicals formed | enthalpy of homolysis (kcal/mol) |
| --- | --- | --- |
| C-F | CN(C)C(=O)CO[C](F)F + [F] | 128.0 |
| C-O | CN(C)C(=O)C[O] + F[C](F)F | 103.0 |
| C-H | CN(C)C(=O)[CH]OC(F)(F)F + [H] | 94.7 |
| C-H | [CH2]N(C)C(=O)COC(F)(F)F + [H] | 93.4 |
| C-O | [CH2]C(=O)N(C)C + [O]C(F)(F)F | 92.1 |
| C-N | C[N]C + O=[C]COC(F)(F)F | 91.7 |
| C-N | [CH3] + C[N]C(=O)COC(F)(F)F | 89.3 |
| C-C | CN(C)[C]=O + [CH2]OC(F)(F)F | 82.3 |